# Computed isomers (isolated molecules, 298.15 K)

## C7H8F3N3 (±0.6 kcal/mol)

{"isomer": "CN(C)c1cnc(C(F)(F)F)nc1", "enthalpy_above_the_lowest_of_these_kcal_per_mol": 13.8}
{"isomer": "CN(C)c1ccc(C(F)(F)F)nn1", "enthalpy_above_the_lowest_of_these_kcal_per_mol": 28.2}
{"isomer": "CN(C)c1ncc(C(F)(F)F)cn1", "enthalpy_above_the_lowest_of_these_kcal_per_mol": 0.0}
{"isomer": "CN(C)c1cnc(C(F)(F)F)cn1", "enthalpy_above_the_lowest_of_these_kcal_per_mol": 9.2}
{"isomer": "FC(F)(F)n1nnc2c1CCCC2", "enthalpy_above_the_lowest_of_these_kcal_per_mol": 18.1}
{"isomer": "CN(C)c1cc(C(F)(F)F)ncn1", "enthalpy_above_the_lowest_of_these_kcal_per_mol": 1.8}
{"isomer": "CN(C)c1nccc(C(F)(F)F)n1", "enthalpy_above_the_lowest_of_these_kcal_per_mol": 0.3}
{"isomer": "CN(C)c1ccnc(C(F)(F)F)n1", "enthalpy_above_the_lowest_of_these_kcal_per_mol": 2.9}

## C6H9N5O5 (±0.7 kcal/mol)

{"isomer": "CO[C@](CN)(Oc1nnno1)C(=O)NC=O", "enthalpy_above_the_lowest_of_these_kcal_per_mol": 0.0}
{"isomer": "C[C@H](Oc1nnc(NO/C=N\\O)o1)C(N)=O", "enthalpy_above_the_lowest_of_these_kcal_per_mol": 37.8}

## C8H13NO4 (±0.2 kcal/mol)

{"isomer": "CC(=O)O[C@H]1CCC[C@@H](C(=O)O)N1", "enthalpy_above_the_lowest_of_these_kcal_per_mol": 2.1}
{"isomer": "CC(=O)O[C@H]1CCC[C@H](C(=O)O)N1", "enthalpy_above_the_lowest_of_these_kcal_per_mol": 0.0}